Conformers (calculated, isolated molecules, atoms numbered as in the SMILES, hydrogens last, machine-learned potential, ±0.004 eV):

**C(=N/C1CC[C@@H]2CCCC[C@H]2CC1)/c1ccccc1**

conformer	shape	ΔE (eV)
1	C1-N2-C3-C4 -125°; N2-C1-C14-C15 -50°; C5 on C6 equatorial; C12 on C11 equatorial	0.000
2	C1-N2-C3-C4 -110°; N2-C1-C14-C15 -137°; C5 on C6 equatorial; C12 on C11 equatorial	0.005
3	C1-N2-C3-C4 -110°; N2-C1-C14-C15 -137°; C5 on C6 equatorial; C12 on C11 equatorial	0.006
4	C1-N2-C3-C4 -109°; N2-C1-C14-C15 46°; C5 on C6 equatorial; C12 on C11 equatorial	0.030

**C(=N/[C@@H]1CC[C@H]2CCCC[C@H]2CC1)/c1ccccc1**

conformer	shape	ΔE (eV)
1	C1-N2-C3-C4 -111°; N2-C1-C14-C15 48°; C5 on C6 equatorial; C12 on C11 axial	0.000
2	C1-N2-C3-C4 -108°; N2-C1-C14-C15 -139°	0.206
3	C1-N2-C3-C4 -112°; N2-C1-C14-C15 -133°	0.206
4	C1-N2-C3-C4 -132°; N2-C1-C14-C15 -90°	0.216
5	C1-N2-C3-C4 -129°; N2-C1-C14-C15 138°	0.284

**C(=N/[C@H]1CC[C@H]2CCCC[C@H]2CC1)/c1ccccc1**

conformer	shape	ΔE (eV)
1	C1-N2-C3-C4 126°; N2-C1-C14-C15 47°; C5 on C6 equatorial; C12 on C11 axial	0.000
2	C1-N2-C3-C4 126°; N2-C1-C14-C15 47°; C5 on C6 axial; C12 on C11 equatorial	0.008
3	C1-N2-C3-C4 113°; N2-C1-C14-C15 -48°; C5 on C6 axial; C12 on C11 equatorial	0.015
4	C1-N2-C3-C4 102°; N2-C1-C14-C15 -112°; C5 on C6 equatorial; C12 on C11 axial	0.029

**C(=N/[C@@H]1CC[C@@H]2CCNC[C@@H]2SC1)/C1CCCCCC1**

conformer	shape	ΔE (eV)
1	C1-N2-C3-C4 -144°; N2-C1-C14-C15 -142°; C5 on C6 axial; S12 on C11 equatorial	0.000
2	C1-N2-C3-C4 -84°; N2-C1-C14-C15 117°; C5 on C6 equatorial; S12 on C11 axial	0.018
3	C1-N2-C3-C4 -129°; N2-C1-C14-C15 136°; C5 on C6 equatorial; S12 on C11 axial	0.049
4	C1-N2-C3-C4 -145°; N2-C1-C14-C15 101°	0.166

**C(=N\[C@@H]1CC[C@@H]2CCNC[C@@H]2SC1)/C1CCCCCC1**

conformer	shape	ΔE (eV)
1	C1-N2-C3-C4 -126°; N2-C1-C14-C15 124°; C5 on C6 axial; S12 on C11 equatorial	0.000
2	C1-N2-C3-C4 -127°; N2-C1-C14-C15 122°; C5 on C6 axial; S12 on C11 equatorial	0.000
3	C1-N2-C3-C4 -127°; N2-C1-C14-C15 -59°; C5 on C6 axial; S12 on C11 equatorial	0.073
4	C1-N2-C3-C4 -117°; N2-C1-C14-C15 114°; C5 on C6 equatorial; S12 on C11 axial	0.161

**C(=N/[C@@H]1CC[C@@H]2CNC[C@@H]2SC1)/c1ccncc1**

conformer	shape	ΔE (eV)
1	C1-N2-C3-C4 -111°; N2-C1-C13-C14 49°	0.000
2	C1-N2-C3-C4 -126°; N2-C1-C13-C14 135°	0.012
3	C1-N2-C3-C4 -110°; N2-C1-C13-C14 -137°	0.013
4	C1-N2-C3-C4 -110°; N2-C1-C13-C14 101°	0.025
5	C1-N2-C3-C4 -126°; N2-C1-C13-C14 -51°	0.040